Heats of reaction (calculated, gas phase, 298.15 K, from a machine-learned potential, ±3 kJ/mol)

reaction: type, heat of reaction (kJ/mol), ΔG (kJ/mol)
CC(=O)COCO + water (O) ⇌ CC(O)(O)COCO: hydration of the carbonyl group, -40, 13
CC(=O)COCO + chlorine (ClCl) ⇌ CC(=O)C(Cl)OCO + hydrogen chloride (Cl): chlorination of a saturated carbon, -125, -124
CC(=O)COCS + chlorine (ClCl) ⇌ CC(=O)COC(S)Cl + hydrogen chloride (Cl): chlorination of a saturated carbon, -120, -118
CC(=O)COCS + chlorine (ClCl) ⇌ CC(=O)C(Cl)OCS + hydrogen chloride (Cl): chlorination of a saturated carbon, -132, -129
CC(=O)COCS(C)(=O)=O + methylamine (CN) ⇌ CN=C(C)COCS(C)(=O)=O + water (O): imine formation with methylamine, -1, 0
CC(=O)COCS(C)(=O)=O + methanol (CO) ⇌ COC(C)(O)COCS(C)(=O)=O: addition of methanol to the carbonyl group, -45, 9
CC(=O)COCS(C)=O + chlorine (ClCl) ⇌ CC(=O)C(Cl)OCS(C)=O + hydrogen chloride (Cl): chlorination of a saturated carbon, -121, -121
CC(=O)COCS(C)=O + hydrogen cyanide (C#N) ⇌ CS(=O)COCC(C)(O)C#N: addition of hydrogen cyanide to the carbonyl group, -64, -14
CC(=O)COCc1ccccc1 + chlorine (ClCl) ⇌ CC(=O)COCc1ccc(Cl)cc1 + hydrogen chloride (Cl): chlorination of the aromatic ring, -122, -119
CC(=O)COCc1ccccc1 + methanol (CO) ⇌ COC(C)(O)COCc1ccccc1: addition of methanol to the carbonyl group, -43, 15
CC(=O)NCOCBr + methane (C) ⇌ ethane (CC) + O=CNCOCBr: exchange of groups with methane, 41, 39
CC(=O)NCOCBr + hydrogen chloride (Cl) ⇌ CC(=O)NCOCCl + hydrogen bromide (Br): exchange of bromine for chlorine, 8, 7
CC(=O)NCOCC#N + methane (C) ⇌ hydrogen cyanide (C#N) + CCOCNC(C)=O: exchange of groups with methane, 27, 20
CC(=O)NCOCC#N + water (O) ⇌ CC(=O)NCOCC(N)=O: addition of water to the C≡N bond, -90, -43
CC(=O)NCOCC(=O)O + methylamine (CN) ⇌ CNC(=O)COCNC(C)=O + water (O): condensation of the acid with methylamine, -41, -39
CC(=O)NCOCC(=O)O + water (O) ⇌ acetic acid (CC(=O)O) + NCOCC(=O)O: hydrolysis of the C(=O)-N bond, 22, 12
CC(=O)NCOCC(C)(C)C + water (O) ⇌ acetic acid (CC(=O)O) + CC(C)(C)COCN: hydrolysis of the C(=O)-N bond, 16, 9
CC(=O)NCOCC(C)(C)C + chlorine (ClCl) ⇌ CC(=O)NCOC(Cl)C(C)(C)C + hydrogen chloride (Cl): chlorination of a saturated carbon, -141, -137
CC(=O)NCOCC(C)C + chlorine (ClCl) ⇌ CC(=O)NC(Cl)OCC(C)C + hydrogen chloride (Cl): chlorination of a saturated carbon, -136, -134
CC(=O)NCOCC(C)C + water (O) ⇌ acetic acid (CC(=O)O) + CC(C)COCN: hydrolysis of the C(=O)-N bond, 14, 7
CC(=O)NCOCC(F)(F)F + chlorine (ClCl) ⇌ CC(=O)NCOC(Cl)C(F)(F)F + hydrogen chloride (Cl): chlorination of a saturated carbon, -120, -115
CC(=O)NCOCC(F)(F)F + methane (C) ⇌ CCOCNC(C)=O + fluoroform (FC(F)F): exchange of groups with methane, 23, 14
CC(=O)NCOCC(N)=O + methane (C) ⇌ ethane (CC) + NC(=O)COCNC=O: exchange of groups with methane, 40, 39
CC(=O)NCOCC(N)=O + water (O) ⇌ CC(=O)NCOCC(=O)O + ammonia (N): hydrolysis of the C(=O)-N bond, 16, 16